Vibrations of C#C[C@H]1C[C@@H](S(N)(=O)=O)C[C@H](OC)N1, C8H14N2O3S, computed (isolated molecules, harmonic)

Harmonic vibrations (cm^-1): 53, 75, 77, 99, 119, 144, 172, 207, 230, 237, 266, 282, 314, 352, 379, 410, 438, 476, 501, 520, 544, 563, 586, 646, 649, 670, 707, 762, 810, 845, 890, 918, 941, 975, 995, 1055, 1087, 1092, 1118, 1123, 1157, 1165, 1174, 1185, 1200, 1217, 1254, 1298, 1308, 1344, 1359, 1364, 1378, 1394, 1404, 1411, 1479, 1482, 1497, 1498, 1504, 1520, 1594, 2180, 2982, 2996, 3025, 3054, 3059, 3066, 3075, 3129, 3138, 3144, 3462, 3540, 3554, 3652
Zero-point energy: 601.5 kJ/mol
Entropy at 298.15 K (vibrations below 60 cm^-1 counted as 60): 500.8 J/(mol K)
Rotational constants (GHz): 0.884, 0.435, 0.331